# Fish of single atoms of C, C15, calculated

Start (Å):
C 4.32 0.02 -0.05
C 2.93 0.72 -0.05
C 1.59 1.40 0.04
C 0.33 1.94 -0.00
C -0.92 1.34 -0.04
C -2.10 0.22 -0.00
C -3.13 -0.63 -0.03
C -4.24 -1.61 0.03
C -4.24 0.00 0.08
C -4.26 1.48 -0.03
C -3.18 0.60 -0.01
C -0.97 -1.35 0.04
C 0.17 -2.11 -0.00
C 1.52 -1.27 0.13
C 2.94 -0.75 0.01

Relaxed: C15
Energy released: 2224 kJ/mol, ±2%

Relaxed positions (Å):
C (1.29, -2.55, 0.13); C (0.50, -1.49, 0.09); C (-0.23, -0.51, 0.05); C (-1.04, 0.57, 0.01); C (-1.77, 1.54, -0.04); C (-2.61, 2.67, -0.10); C (-4.01, 2.71, -0.12); C (-4.96, 3.64, -0.17); C (-4.09, 4.66, -0.21); C (-2.88, 5.19, -0.21); C (-2.26, 4.02, -0.15); C (4.37, -6.66, 0.26); C (3.58, -5.62, 0.23); C (2.82, -4.60, 0.19); C (2.04, -3.56, 0.16)

---

# Ladder of single atoms of C and F, C10F6

Start (Å):
C (-0.04, -0.02, -0.01); C (0.05, 1.39, -0.02); C (0.01, 2.71, -0.01); F (-0.01, 5.32, -0.08); C (-0.06, 6.66, 0.08); F (0.03, 8.04, -0.02); F (2.87, -0.04, 0.01); C (2.84, 1.26, -0.06); F (2.80, 2.78, -0.01); C (2.88, 4.10, 0.05); C (2.77, 5.27, 0.09); C (2.76, 6.75, 0.07); C (2.66, 8.03, -0.05); C (1.55, 1.51, 0.07); F (1.48, 4.16, -0.21); F (1.47, 6.68, 0.11)

Relaxed: C5F, C4F2 and CF3
Energy released: 2470 kJ/mol, ±2%

Relaxed positions (Å):
C -0.66 1.28 1.43
C 0.35 1.97 0.97
C 1.33 2.88 0.53
F -0.93 4.63 -1.02
C -0.84 5.38 0.06
F -1.96 6.04 0.28
F 2.42 -0.71 -0.00
C 2.48 0.57 -0.02
F 3.96 3.85 -0.84
C 3.19 4.91 -0.98
C 3.35 6.01 -0.29
C 3.50 7.09 0.39
C 3.66 8.18 1.08
C 1.72 1.56 0.34
F 2.27 4.74 -1.89
F 0.18 6.21 -0.03

Heated to 2200 K, 1.5 ps at each temperature: C10F6

---

# Ladder of single atoms of Mg and O, Mg9O8

Start (Å):
Mg 0.09 -0.11 -0.14
Mg 0.06 1.71 -0.08
Mg -0.04 3.44 0.08
Mg -0.07 5.19 -0.11
Mg -0.02 6.93 0.05
Mg 0.05 8.74 0.09
Mg 0.04 10.32 0.06
O 3.73 0.03 -0.06
O 3.61 1.69 -0.05
O 3.58 3.52 -0.01
O 3.68 5.12 0.04
O 3.73 6.96 0.02
O 3.63 8.60 0.07
O 3.55 10.30 -0.01
Mg 1.91 2.01 0.01
O 1.86 5.39 -0.12
Mg 1.84 8.80 0.03

Relaxed: Mg9O6 and O2 (oxygen)
Energy released: 6000 kJ/mol, ±2%

Relaxed positions (Å):
Mg (-0.60, -2.33, -0.20); Mg (0.12, 1.04, -0.35); Mg (3.18, 1.12, 0.65); Mg (2.67, 3.95, 0.29); Mg (2.22, 7.47, -0.13); Mg (-0.59, 9.97, 0.07); Mg (-1.04, 12.67, -0.35); O (0.82, -2.69, 1.06); O (1.26, -2.81, -0.47); O (5.80, 7.64, 0.40); O (6.00, 8.65, -0.23); O (0.88, 8.82, 0.01); O (3.25, 9.07, -0.71); O (0.45, 11.56, -0.41); Mg (2.34, -1.59, 0.59); O (2.52, 5.71, 0.10); Mg (1.92, 10.40, -0.47)

Heated to 2200 K, 1.5 ps at each temperature: Mg7O5, Mg2O and O2

---

# Ladder of single atoms of O and P, P8O9

Start (Å):
O (0.04, 0.01, 0.04); P (-0.03, 1.79, 0.03); O (0.01, 3.56, -0.04); P (0.06, 5.17, -0.04); O (0.08, 6.99, -0.06); P (0.01, 8.74, 0.07); O (-0.07, 10.52, -0.03); P (3.61, 0.05, -0.05); O (3.66, 1.82, -0.15); P (3.63, 3.51, 0.02); O (3.62, 5.16, -0.15); P (3.60, 6.92, -0.05); O (3.63, 8.71, 0.15); P (3.72, 10.54, -0.05); O (1.90, 1.97, 0.05); P (1.92, 5.54, -0.07); O (1.79, 8.92, 0.05)

Relaxed: P5O6 and P3O3
Energy released: 25.4 eV, ±2%

Relaxed positions (Å):
O 1.75 3.56 0.84
P 2.77 2.56 1.27
O 0.21 5.98 2.42
P 1.06 6.18 1.23
O -0.28 6.26 -1.44
P -0.81 7.61 -1.45
O -1.82 8.28 -2.24
P 2.14 0.65 0.07
O 3.23 0.79 -1.26
P 4.32 1.91 -1.39
O 4.17 5.18 1.82
P 3.60 7.03 -0.67
O 2.27 8.04 -0.69
P 1.24 8.35 0.53
O 4.22 2.78 -0.17
P 3.25 6.18 1.23
O -0.15 8.56 -0.38

Heated to 2200 K, 1.5 ps at each temperature: P8O9

---

# Pair of linked rings of single atoms of H and Li, H11Li13

Start (Å):
Li (3.43, 0.03, 0.05); Li (2.83, 1.49, 0.03); Li (1.63, 2.72, 0.04); H (-0.03, 3.21, -0.10); H (-1.62, 3.04, 0.04); H (-2.82, 1.64, -0.00); Li (-3.15, 0.04, 0.01); Li (-2.81, -1.54, 0.12); Li (-1.79, -2.89, 0.04); H (-0.02, -3.35, 0.00); H (1.67, -2.78, 0.08); H (2.74, -1.68, 0.02); Li (6.70, 0.01, -0.08); Li (6.16, -0.10, 1.63); H (5.01, 0.01, 2.77); H (3.32, -0.08, 3.13); Li (1.66, -0.01, 2.98); Li (0.58, -0.01, 1.55); H (0.17, -0.07, -0.08); H (0.64, -0.05, -1.69); Li (1.64, 0.01, -3.02); H (3.47, -0.10, -3.26); Li (4.90, 0.02, -2.76); Li (6.18, -0.01, -1.67)

Relaxed: H3Li13 and 4 H2 (hydrogen)
Energy released: 635 kcal/mol, ±2%

Relaxed positions (Å):
Li (3.61, -1.41, -0.22); Li (2.67, 1.01, -0.93); Li (0.63, 3.37, -0.32); H (0.98, 5.18, -1.49); H (0.50, 5.36, -0.94); H (-0.52, 3.93, 0.83); Li (-1.27, 2.47, 1.27); Li (-1.09, -0.44, 2.25); Li (1.44, -2.19, 0.75); H (3.19, -2.50, 1.18); H (4.16, -5.57, -0.44); H (4.01, -4.93, -0.09); Li (4.72, 1.16, 0.96); Li (3.45, -1.25, 2.37); H (3.61, -2.54, 3.99); H (3.53, -1.90, 4.36); Li (1.50, 0.92, 1.58); Li (-0.03, 0.05, -0.41); H (-1.15, -0.93, -1.74); H (-1.68, -0.49, -1.42); Li (0.55, 1.39, -2.96); H (0.72, -0.09, -3.79); Li (1.80, -1.02, -2.81); Li (5.16, 0.01, -2.15)

Heated to 2200 K, 1.5 ps at each temperature: HLi4, HLi2, 2 Li2, 4 H2, HLi and 2 Li

---

# Star of single atoms of S, S21

Start (Å):
S 0.09 7.89 0.04
S -0.65 5.75 -0.03
S -1.46 3.51 -0.01
S -2.13 1.37 0.11
S -2.88 -0.82 0.06
S -3.56 -2.90 0.02
S -4.27 -5.14 -0.06
S -2.16 -4.55 0.03
S -0.17 -3.28 0.04
S 1.59 -1.77 0.02
S 3.44 -0.39 0.05
S 5.33 0.81 -0.14
S 7.08 2.25 -0.07
S 3.45 2.44 0.09
S 1.14 2.43 -0.07
S -3.42 2.45 -0.11
S -5.66 2.35 -0.00
S -5.34 0.79 -0.13
S 2.12 -4.52 0.03
S 3.90 -5.88 0.14
S 3.61 -2.88 -0.04

Relaxed: S6, S5, S4 and 2 S3
Energy released: 20.3 eV, ±2%

Heated to 2200 K, 1.5 ps at each temperature: S5, S4, 2 S3 and 3 S2